## Bonds broken and formed, computed (isolated molecules, 298.15 K, bond dissociation enthalpies in kJ/mol, machine-learned potential, ±2 kJ/mol)

C#CCN(C)C(=O)CC(F)(F)F + chloromethane (CCl) -> CCN(C)C(=O)CC(F)(F)F + chloroacetylene (C#CCl): ΔH 27.6 kJ/mol
  broken: C-C in C#CCN(C)C(=O)CC(F)(F)F 483.2, C-Cl in chloromethane (CCl) 349.7
  formed: C-C in CCN(C)C(=O)CC(F)(F)F 346.7, C-Cl in chloroacetylene (C#CCl) 458.6